## Electron affinities of radicals, calculated (isolated molecules, 298.15 K, from a machine-learned potential, ±0.02 eV)

radical: anion | electron affinity (eV)
- COc1ccc([O])cc1: COc1ccc([O-])cc1 | 1.954
- COc1ccc([S])cc1: COc1ccc([S-])cc1 | 2.165
- CSc1ccc([S])cc1: CSc1ccc([S-])cc1 | 2.451